**Calculated conformers (isolated molecules, atoms numbered as in the SMILES, hydrogens last, machine-learned potential, ±0.004 eV)**

CN(C=O)C[N+](=O)[O-]

conformer	shape	relative energy (eV)
1	C1-N2-C3-O4 -172°; C1-N2-C5-N6 76°; N2-C5-N6-O7 -174°	0.000
2	C1-N2-C3-O4 7°; C1-N2-C5-N6 74°; N2-C5-N6-O7 -162°	0.025

14
CN(C=O)C[N+](=O)[O-] conformer 1, 0.000 eV
C 1.06 1.04 -0.58
N 0.53 -0.21 -0.06
C 0.68 -1.39 -0.75
O 0.15 -2.43 -0.45
C -0.39 -0.18 1.00
N -1.78 0.24 0.56
O -2.59 0.39 1.46
O -2.00 0.39 -0.63
H 1.57 1.58 0.21
H 1.77 0.82 -1.37
H 0.26 1.66 -0.98
H 1.37 -1.29 -1.61
H -0.11 0.54 1.77
H -0.52 -1.18 1.42

14
CN(C=O)C[N+](=O)[O-] conformer 2, 0.025 eV
C -1.31 0.45 -0.77
N -0.02 0.58 -0.11
C 1.04 1.14 -0.78
O 0.96 1.65 -1.87
C 0.22 -0.16 1.06
N 0.44 -1.66 0.78
O 0.31 -2.39 1.74
O 0.74 -1.98 -0.35
H -1.42 -0.54 -1.21
H -1.35 1.19 -1.56
H -2.10 0.63 -0.05
H 1.97 1.09 -0.21
H -0.62 -0.14 1.75
H 1.13 0.15 1.56

CSc1cc(C)c(NC(C)=O)cc1B(O)O[Si](C)(C)C

conformer	shape	relative energy (eV)
1	C1-S2-C3-C4 103°; C5-C7-N8-C9 177°; C7-N8-C9-C10 179°; C12-C13-B14-O15 168°; C13-B14-O15-H33 0°	0.000
2	C1-S2-C3-C4 -108°; C5-C7-N8-C9 160°; C7-N8-C9-C10 180°; C12-C13-B14-O15 -160°; C13-B14-O15-H33 -3°	0.041
3	C1-S2-C3-C4 96°; C5-C7-N8-C9 165°; C7-N8-C9-C10 179°; C12-C13-B14-O15 44°; C13-B14-O15-H33 3°	0.115
4	C1-S2-C3-C4 97°; C5-C7-N8-C9 164°; C7-N8-C9-C10 -178°; C12-C13-B14-O15 42°; C13-B14-O15-H33 3°	0.115
5	C1-S2-C3-C4 96°; C5-C7-N8-C9 163°; C7-N8-C9-C10 -176°; C12-C13-B14-O15 43°; C13-B14-O15-H33 4°	0.115

C#CC[C@@H]1CC[C@H](C(N)=O)C1

conformer	shape	relative energy (eV)
1	C2-C3-C4-C5 -61°; C6-C7-C8-N9 85°; C7-C8-N9-H21 1°	0.000
2	C2-C3-C4-C5 -61°; C6-C7-C8-N9 105°; C7-C8-N9-H21 -177°	0.000
3	C2-C3-C4-C5 -65°; C6-C7-C8-N9 98°; C7-C8-N9-H21 -2°	0.003
4	C2-C3-C4-C5 179°; C6-C7-C8-N9 153°; C7-C8-N9-H21 2°	0.007
5	C2-C3-C4-C5 -65°; C6-C7-C8-N9 148°; C7-C8-N9-H21 0°	0.018